Geometry (computed, isolated molecules, Å, at the energy minimum)

27
C11H12F3N
C 1.891 1.884 1.128
F -1.372 -3.656 -0.824
C -0.472 0.396 0.746
C 3.166 2.658 1.313
H -2.015 -1.158 -3.786
H -3.073 -2.359 -3.072
C -1.626 -1.303 -0.668
H 3.085 3.654 0.883
F -0.311 -2.669 0.761
H -2.574 0.280 0.311
C 1.158 1.991 -0.056
H 3.414 2.759 2.368
H -0.091 -0.382 2.706
H -0.559 1.354 -1.171
H 1.503 2.659 -0.835
H -1.981 -0.964 1.419
F 0.366 -2.457 -1.269
C 1.420 1.023 2.115
C 0.255 0.285 1.927
H 3.999 2.154 0.822
C -0.004 1.258 -0.246
C -0.724 -2.529 -0.500
C -2.128 -1.835 -2.942
C -1.744 -0.390 0.524
H -1.317 -2.559 -2.954
N -2.233 -1.021 -1.743
H 1.968 0.926 3.043

Structure: C/N=C(/Cc1ccc(C)cc1)C(F)(F)F